Conformers (computed, isolated molecules, atoms numbered as in the SMILES, hydrogens last, from a machine-learned potential, ±0.4 kJ/mol):

C=C[C@@H]1CCCCC[C@@H]1O[C@@H]1CCC[C@H]1N:

conformer	shape	energy above the lowest (kJ/mol)
1	C1-C2-C3-C4 -116°; C8-C9-O10-C11 102°; C9-O10-C11-C12 -78°; C14-C15-N16-H40 177°	0.00
2	C1-C2-C3-C4 -9°; C8-C9-O10-C11 152°; C9-O10-C11-C12 -83°; C14-C15-N16-H40 -61°	1.47
3	C1-C2-C3-C4 -130°; C8-C9-O10-C11 162°; C9-O10-C11-C12 -64°; C14-C15-N16-H40 177°	2.31
4	C1-C2-C3-C4 -124°; C8-C9-O10-C11 65°; C9-O10-C11-C12 178°; C14-C15-N16-H40 56°	7.81
5	C1-C2-C3-C4 -18°; C8-C9-O10-C11 70°; C9-O10-C11-C12 -107°; C14-C15-N16-H40 178°	8.12

C=C[C@@H]1CCCCC[C@@H]1O[C@H]1CCC[C@@H]1N:

conformer	shape	energy above the lowest (kJ/mol)
1	C1-C2-C3-C4 -122°; C8-C9-O10-C11 86°; C9-O10-C11-C12 83°; C14-C15-N16-H40 -175°	0.00
2	C1-C2-C3-C4 -117°; C8-C9-O10-C11 75°; C9-O10-C11-C12 83°; C14-C15-N16-H40 -46°	0.78
3	C1-C2-C3-C4 -117°; C8-C9-O10-C11 119°; C9-O10-C11-C12 172°; C14-C15-N16-H40 -172°	4.14
4	C1-C2-C3-C4 -5°; C8-C9-O10-C11 81°; C9-O10-C11-C12 80°; C14-C15-N16-H40 -58°	4.44
5	C1-C2-C3-C4 -123°; C8-C9-O10-C11 116°; C9-O10-C11-C12 167°; C14-C15-N16-H40 -54°	5.55

C=C[C@@H]1CCCCC[C@H]1O[C@@H]1CCC[C@@H]1N:

conformer	shape	energy above the lowest (kJ/mol)
1	C1-C2-C3-C4 -128°; C8-C9-O10-C11 -86°; C9-O10-C11-C12 -79°; C14-C15-N16-H40 -167°	0.00
2	C1-C2-C3-C4 3°; C8-C9-O10-C11 -96°; C9-O10-C11-C12 -163°; C14-C15-N16-H40 -148°	1.17
3	C1-C2-C3-C4 127°; C8-C9-O10-C11 64°; C9-O10-C11-C12 -132°; C14-C15-N16-H40 74°	5.05
4	C1-C2-C3-C4 -122°; C8-C9-O10-C11 -130°; C9-O10-C11-C12 -161°; C14-C15-N16-H40 165°	5.56
5	C1-C2-C3-C4 -116°; C8-C9-O10-C11 -138°; C9-O10-C11-C12 -155°; C14-C15-N16-H40 81°	7.26

C=C(C=O)CO/C=C/S:

conformer	shape	energy above the lowest (kJ/mol)
1	C1-C2-C3-O4 180°; C1-C2-C5-O6 0°; C2-C5-O6-C7 180°; C5-O6-C7-C8 0°; C7-C8-S9-H17 -1°	0.00
2	C1-C2-C3-O4 180°; C1-C2-C5-O6 0°; C2-C5-O6-C7 180°; C5-O6-C7-C8 179°; C7-C8-S9-H17 117°	0.27
3	C1-C2-C3-O4 -179°; C1-C2-C5-O6 5°; C2-C5-O6-C7 81°; C5-O6-C7-C8 -5°; C7-C8-S9-H17 -1°	3.36
4	C1-C2-C3-O4 -180°; C1-C2-C5-O6 1°; C2-C5-O6-C7 -180°; C5-O6-C7-C8 166°; C7-C8-S9-H17 1°	7.42
5	C1-C2-C3-O4 175°; C1-C2-C5-O6 102°; C2-C5-O6-C7 176°; C5-O6-C7-C8 1°; C7-C8-S9-H17 2°	8.36

C=C(C=O)CO/C=C\S:

conformer	shape	energy above the lowest (kJ/mol)
1	C1-C2-C3-O4 -180°; C1-C2-C5-O6 4°; C2-C5-O6-C7 78°; C5-O6-C7-C8 -154°; C7-C8-S9-H17 -8°	0.00
2	C1-C2-C3-O4 -180°; C1-C2-C5-O6 -2°; C2-C5-O6-C7 176°; C5-O6-C7-C8 168°; C7-C8-S9-H17 -4°	3.23
3	C1-C2-C3-O4 -180°; C1-C2-C5-O6 -5°; C2-C5-O6-C7 -79°; C5-O6-C7-C8 152°; C7-C8-S9-H17 -168°	3.93
4	C1-C2-C3-O4 180°; C1-C2-C5-O6 0°; C2-C5-O6-C7 -178°; C5-O6-C7-C8 -164°; C7-C8-S9-H17 175°	6.40
5	C1-C2-C3-O4 177°; C1-C2-C5-O6 85°; C2-C5-O6-C7 74°; C5-O6-C7-C8 -165°; C7-C8-S9-H17 -1°	7.54

C[C@@](N)(C#N)CCl:

conformer	shape	energy above the lowest (kJ/mol)
1	C1-C2-N3-H11 62°; C1-C2-C6-Cl7 179°	0.00
2	C1-C2-N3-H11 52°; C1-C2-C6-Cl7 -64°	3.87
3	C1-C2-N3-H11 56°; C1-C2-C6-Cl7 59°	8.18
4	C1-C2-N3-H11 -179°; C1-C2-C6-Cl7 -60°	11.23
5	C1-C2-N3-H11 -56°; C1-C2-C6-Cl7 -175°	19.92